Relaxed molecules, calculated positions (bohr). Atoms in no particular order

atom,x (bohr),y (bohr),z (bohr)
C1,2.963,2.268,-1.334
H2,-5.591,0.067,-2.639
O3,0.026,1.639,-4.667
H4,1.242,1.485,6.854
H5,-1.916,-2.399,-4.755
N6,0.737,-1.688,-2.033
H7,1.574,-2.201,-0.406
H8,-0.523,-5.152,-3.440
S9,-3.826,-3.719,-0.837
H10,-3.603,0.770,-0.010
H11,4.759,2.269,-2.328
C12,-5.012,-0.526,-0.759
C13,2.385,0.629,5.385
O14,3.488,1.260,1.121
C15,1.064,0.722,-2.833
H16,-6.644,-0.535,0.489
C17,1.701,1.772,2.889
O18,-0.185,2.948,2.433
H19,4.386,0.877,5.773
H20,1.991,-1.391,5.317
C21,-1.243,-3.273,-3.021
H22,2.230,4.180,-1.195

SMILES: CSCNC(=O)COC(C)=O

---

atom,x (bohr),y (bohr),z (bohr)
H1,-2.959,0.603,5.261
H2,2.676,-1.752,-3.546
H3,1.642,-2.853,4.887
C4,0.586,-1.285,5.701
H5,-0.225,-3.222,-4.280
C6,-0.554,0.717,-3.165
H7,-3.038,-2.640,4.542
H8,1.724,0.425,5.622
C9,-1.498,-0.341,1.684
C10,0.940,3.178,-3.403
C11,-1.915,-0.922,4.351
H12,-2.373,0.966,-4.112
H13,2.776,2.988,-2.492
H14,1.141,-1.056,-6.429
H15,1.242,3.636,-5.387
C16,0.840,-1.470,-4.435
F17,0.128,-1.840,8.220
H18,-0.062,4.738,-2.513
C19,-1.076,0.138,-0.507

SMILES: CC(C)C#CCCF